Calculated geometry (gas phase, Å, at the energy minimum)

**CCCCC[N+](=O)[O-], C5H11NO2**

Rotational constants (GHz): 3.950, 0.923, 0.873

19
C5H11NO2
C 0.5571 1.6056 2.2467
C 0.4646 1.4767 0.7337
C -0.1442 0.1503 0.3028
C -0.2297 0.0149 -1.2105
C -0.8463 -1.2977 -1.6538
N -0.0122 -2.4425 -1.1712
O 1.1469 -2.4814 -1.5539
O -0.5337 -3.2528 -0.4211
H -0.4309 1.5483 2.7036
H 1.0068 2.5533 2.5384
H 1.1641 0.8034 2.6663
H 1.4603 1.5704 0.2942
H -0.1318 2.2976 0.3276
H 0.4575 -0.6667 0.7109
H -1.1427 0.0459 0.7372
H 0.7619 0.1060 -1.6542
H -0.8447 0.8172 -1.6234
H -0.8681 -1.3903 -2.7367
H -1.8349 -1.4582 -1.2364

**CCCCC[Si](C)(C)C, C8H20Si**

Rotational constants (GHz): 2.753, 0.455, 0.451

29
C8H20Si
C 2.5571 2.9147 2.4587
C 1.2857 2.1603 2.0984
C 1.4681 1.2614 0.8841
C 0.2087 0.4935 0.5049
C 0.4051 -0.4169 -0.7082
Si -1.1057 -1.3986 -1.2264
C -2.4973 -0.2328 -1.6771
C -1.6557 -2.5054 0.1774
C -0.6671 -2.4416 -2.7149
H 3.3654 2.2209 2.6907
H 2.4126 3.5610 3.3232
H 2.8864 3.5372 1.6264
H 0.9628 1.5540 2.9485
H 0.4780 2.8698 1.9016
H 2.2770 0.5501 1.0769
H 1.7894 1.8661 0.0304
H -0.1176 -0.0989 1.3653
H -0.5952 1.2086 0.3053
H 1.2206 -1.1207 -0.5065
H 0.7360 0.1833 -1.5632
H -2.8161 0.3601 -0.8188
H -3.3660 -0.7857 -2.0377
H -2.1927 0.4579 -2.4652
H -1.9488 -1.9242 1.0527
H -0.8563 -3.1839 0.4800
H -2.5123 -3.1132 -0.1183
H -1.5190 -3.0366 -3.0472
H 0.1513 -3.1272 -2.4905
H -0.3543 -1.8133 -3.5504